Calculated geometry (isolated molecules, Å, at the energy minimum)

27
C9H15NOS
H 1.6029 -1.4271 1.2436
C -0.6194 -0.0680 1.5564
C -1.5539 0.7645 -2.0575
H 1.1129 1.7298 -0.2151
H -1.4178 0.4971 2.0509
C 2.0878 -0.4732 1.4535
H -1.6304 1.6320 -2.7107
H -1.3881 -1.8845 2.3077
H -1.1876 2.0571 -0.3604
N -0.8560 -1.5192 1.5289
C -1.5700 -1.3851 0.2394
H 1.9024 1.0940 -1.6475
C 2.5867 0.2074 0.1831
C -1.6603 1.0982 -0.5797
H 3.1364 -0.5357 -0.4014
C 1.4846 0.8148 -0.6803
C 0.3230 -0.1333 -0.9536
O -0.2632 0.1788 -2.2276
H -2.6519 -1.2588 0.3419
H -2.3205 0.0399 -2.3474
C -0.8534 -0.0325 0.0262
H -1.3565 -2.1780 -0.4768
H -2.6870 1.1243 -0.2181
H 0.6943 -1.1600 -1.0160
S 0.8759 0.4950 2.3772
H 3.2973 0.9923 0.4459
H 2.9118 -0.6697 2.1374

Structure: C1CS[C@@H]2NC[C@@]23CCO[C@H]3C1

27
C9H15NOS
C 0.1840 -1.2939 -0.1334
H -1.0324 -2.0475 -1.6728
S -1.0733 2.2540 0.0022
C -1.0603 -1.1822 -1.0087
C 0.4869 -0.0610 0.7219
O 1.3115 -1.4771 -0.9940
H -2.2372 1.9726 -1.9998
H -0.2089 0.4205 -2.1944
N -0.0243 1.1578 2.3598
H 1.3887 1.2155 -0.7752
C -0.6799 0.8750 1.0786
H -0.6563 1.2568 3.1437
C -1.1928 0.0898 -1.8606
H 2.9280 -1.2076 0.2805
H -1.7448 -0.1787 -2.7642
H 3.0574 -0.4863 -1.3368
H 2.3114 1.1419 0.7298
C 2.3809 -0.6760 -0.5071
H 1.6938 -0.1566 2.6347
H -1.9507 -1.3039 -0.3858
C 0.6731 -0.1516 2.2529
H 0.0810 -2.1791 0.5054
H -1.5992 0.2877 1.1998
H 0.1066 -0.9819 2.6856
H -2.8842 0.8916 -0.7752
C 1.7000 0.5636 0.0399
C -1.9591 1.2567 -1.2269

Structure: C1CS[C@@H]2NC[C@]23CCO[C@@H]3C1

21
C6H12N2S
H 0.8044 1.9822 -1.0191
H -0.9702 1.5955 0.6662
H -2.3041 -1.8362 1.6545
H 0.3547 1.5544 1.8259
C -0.9645 -0.1586 1.9322
N 0.8081 -0.7600 -1.9906
H -0.2299 -0.7654 2.4650
S -0.8919 -1.9753 -0.2206
C 1.7189 0.4144 -1.9494
C -1.8176 -1.0694 1.0537
N 1.4067 1.2136 -0.7487
H -1.6141 0.2965 2.6826
H 1.3361 -1.5858 -1.7338
H 1.3380 -0.3869 0.5795
H -0.9618 0.1318 -1.3211
C -0.1541 -0.4970 -0.9280
C 0.6386 0.3050 0.0972
H 1.5921 1.0327 -2.8359
H -2.6003 -0.4933 0.5564
H 2.7493 0.0630 -1.9155
C -0.2386 0.9388 1.1494

Structure: C1CS[C@@H]2NCN[C@H]2C1

20
C6H11NOS
H -2.4152 -0.8814 0.7775
O -1.4793 -0.0586 -0.8446
H 2.1682 -1.6553 -1.2002
H 1.7102 0.7685 -1.3081
H -1.9953 1.9758 0.9977
C -0.2710 0.9265 0.8765
C -2.3239 0.0944 0.3045
H 0.2588 1.8349 1.1566
H -3.3035 0.4619 0.0031
C 1.3253 -1.2387 -0.6449
C 1.7440 -0.9993 0.7946
S 0.3558 -0.4848 1.8324
H 0.5151 -1.9673 -0.6719
H 2.1107 -1.9132 1.2596
C 0.8812 0.0545 -1.3102
C -0.3057 0.7166 -0.6403
H 2.5431 -0.2567 0.8481
H 0.6174 -0.1236 -2.3530
N -1.6874 1.0349 1.2093
H -0.4483 1.7109 -1.0868

Structure: C1CS[C@@H]2NCO[C@@H]2C1

23
C7H13NS2
H 1.5475 -0.1320 2.0888
N 1.8525 0.2737 1.2107
H -0.8648 -0.0945 1.2786
C -0.1117 -2.3007 -1.1985
H -1.0334 0.2269 -1.7526
C 1.9479 1.7056 1.3405
H 2.3137 2.1180 0.3999
H -1.5971 2.1666 0.5384
S 1.1077 -1.9513 0.0879
C -0.5038 0.3143 0.3296
H -2.4046 0.2299 -0.6595
C -1.4731 -1.6966 -0.9025
C -1.4020 -0.1788 -0.8037
H 2.6533 1.9592 2.1279
S 0.3817 2.5353 1.7688
H 0.2678 -1.9334 -2.1542
H -0.1614 -3.3870 -1.2579
H 1.3329 0.2674 -0.7868
H -2.1678 -1.9782 -1.6971
C -0.5669 1.8397 0.3979
C 0.9468 -0.1451 0.1524
H -1.8572 -2.1102 0.0320
H -0.2082 2.2712 -0.5405

Structure: C1CS[C@@H]2NCSC[C@H]2C1

23
C8H12OS2
C -0.8835 -0.8668 -2.1274
C 2.1086 -0.3344 1.0307
H -0.4780 -0.0479 2.4873
H 3.0909 -0.1635 1.4676
H -2.7258 -0.1409 -1.2670
O -1.4926 -1.5772 1.5179
S -0.1857 -1.9463 -0.8255
C -1.7095 0.2192 -1.4272
H 2.1704 1.7377 0.6213
H 2.2407 -0.7889 0.0500
H 0.7821 0.8195 -1.1582
C -0.7589 -0.8898 0.5005
S 1.3433 -1.5921 2.1425
H 0.1323 2.2354 -0.3714
C 0.3217 1.1689 -0.2314
H -1.7590 1.1202 -2.0396
C 1.3852 1.0241 0.8818
H 0.9969 1.3599 1.8440
C -1.0515 0.4672 -0.0754
C -0.2746 -0.9147 1.8700
H -1.4924 -1.4742 -2.7917
H -1.6953 1.0260 0.6058
H -0.0652 -0.4416 -2.7044

Structure: C1CS[C@@H]2O[C@]23SCC[C@@H]3C1